# Computed enthalpies of isomers of C14H11NO2 (gas phase, 298.15 K, ±1.1 kJ/mol)

| isomer | ΔH relative to the lowest isomer listed (kJ/mol) |
| --- | --- |
| C#C[C@@H]1C=C[C@H](c2ccc([N+](=O)[O-])cc2)C=C1 | 0.0 |
| C#C[C@@H]1C=C[C@@H](c2ccc([N+](=O)[O-])cc2)C=C1 | 1.9 |